One bond to hydrogen stretched or pressed, calculated positions (Å) and forces (kJ/mol/Å, ±0.9). Atoms in the order of the SMILES, hydrogens last

molecule                  bond     relaxed length (Å)  length (Å)  force on H, away from its neighbour (kJ/mol/Å)  energy above the relaxed shape (kJ/mol)
O=C/C=C/C=C\c1ccc(Cl)cc1  C13–H22  1.082               0.995       376.8                                           15.1
CC#C/C=C\OCCc1ccccc1      C7–H20   1.088               1.305       -385.3                                          51.3
N#CC[C@@](O)(C#N)CC(=O)O  C8–H15   1.089               1.306       -386.8                                          51.4
C=C(Br)/C=C/C=O           C1–H9    1.081               1.406       -460.9                                          101.1
COC(=N)Cc1ccc(N)cc1       N4–H16   1.017               1.119       -304.4                                          17.4
C=C[C@@H]1N[C@H]1C#N      C3–H11   1.084               0.953       635.5                                           36.3
C[C@@H](CCc1ccccc1)OO     C3–H18   1.092               1.310       -371.3                                          49.9
CC(C)c1ccc(F)cc1          C6–H19   1.080               1.404       -467.4                                          101.7

## O=C/C=C/C=C\c1ccc(Cl)cc1

22
positions, forces
O 2.858 2.199 1.790 0.2 0.5 0.0
C 2.336 3.160 1.265 0.5 -1.2 0.5
C 1.183 3.076 0.353 -0.5 1.2 -0.6
C 0.648 1.888 0.013 0.6 -0.3 1.2
C -0.467 1.749 -0.894 1.6 2.7 0.3
C -1.109 0.601 -1.193 -1.8 -5.4 -1.3
C -0.892 -0.726 -0.607 1.1 -3.0 7.1
C -0.607 -0.922 0.749 -0.1 3.6 -2.3
C -0.410 -2.197 1.261 0.4 -3.6 -0.1
C -0.505 -3.293 0.414 -0.4 1.0 -4.0
Cl -0.255 -4.883 1.045 0.0 -0.7 1.4
C -0.813 -3.132 -0.931 2.5 2.5 12.5
C -1.014 -1.853 -1.428 81.9 -43.3 350.1
H 2.719 4.174 1.462 -0.4 0.1 -0.3
H 0.780 4.004 -0.034 -0.3 0.0 0.2
H 1.106 0.999 0.429 0.0 -0.2 -0.7
H -0.782 2.650 -1.407 -0.3 -0.2 0.0
H -1.865 0.644 -1.969 0.5 1.2 0.4
H -0.566 -0.074 1.417 -0.2 0.1 1.2
H -0.194 -2.343 2.309 0.1 0.1 0.4
H -0.894 -3.998 -1.571 -0.5 -0.5 -1.7
H -1.239 -1.734 -2.390 -84.7 45.4 -364.3

## CC#C/C=C\OCCc1ccccc1

28
positions, forces
C 1.169 2.150 2.040 1.6 0.3 0.4
C 1.262 2.198 0.585 -0.9 7.1 -0.2
C 1.347 2.200 -0.622 -0.4 5.7 4.2
C 1.477 2.304 -2.035 0.0 -3.9 1.2
C 1.444 1.347 -2.981 0.1 3.6 -4.4
O 1.275 0.015 -2.910 0.1 -4.7 27.8
C 0.882 -0.575 -1.670 187.4 122.7 234.3
C -0.602 -0.362 -1.405 12.1 12.7 16.0
C -1.009 -1.002 -0.106 -0.1 0.5 -0.3
C -1.295 -0.225 1.015 0.0 -2.3 0.0
C -1.637 -0.820 2.225 -0.1 2.7 0.4
C -1.694 -2.205 2.330 0.7 -1.7 -2.7
C -1.414 -2.991 1.216 -0.2 2.6 2.4
C -1.075 -2.392 0.009 -0.5 0.8 -0.3
H 2.020 2.652 2.498 -0.9 -0.8 -0.6
H 0.260 2.640 2.390 0.1 -0.2 0.1
H 1.151 1.118 2.388 -0.4 -0.5 0.2
H 1.643 3.300 -2.422 0.0 0.9 -0.8
H 1.593 1.641 -4.011 -0.1 -0.8 2.0
H 1.605 -0.107 -0.689 -212.5 -144.7 -287.1
H 1.096 -1.635 -1.788 11.7 5.7 11.0
H -0.810 0.707 -1.374 -1.2 -1.5 -0.3
H -1.165 -0.790 -2.236 3.6 -1.4 -2.0
H -1.251 0.853 0.933 0.2 0.1 -0.1
H -1.861 -0.202 3.084 0.3 -0.9 -1.1
H -1.961 -2.669 3.269 -0.1 -0.2 0.1
H -1.464 -4.068 1.287 0.0 -1.9 0.3
H -0.866 -3.009 -0.856 -0.2 -0.2 -0.3

## N#CC[C@@](O)(C#N)CC(=O)O

17
positions, forces
N 1.442 -0.810 -3.035 0.2 0.2 -0.4
C 0.485 -0.867 -2.391 -1.1 -0.2 0.9
C -0.694 -0.957 -1.532 -1.2 2.5 -2.2
C -0.603 0.029 -0.359 -4.8 -17.0 6.1
O -0.677 1.312 -0.914 5.5 -2.7 1.3
C -1.768 -0.235 0.528 4.2 1.2 -3.9
N -2.658 -0.467 1.227 -4.0 -0.6 2.4
C 0.685 -0.182 0.444 14.1 -308.9 117.8
C 0.818 0.815 1.562 3.8 -23.6 15.6
O 0.294 1.902 1.579 -2.0 0.1 -4.2
O 1.612 0.371 2.540 -0.1 6.2 1.1
H -1.585 -0.715 -2.110 1.7 0.0 0.8
H -0.789 -1.976 -1.162 0.3 -1.3 1.2
H -0.508 1.938 -0.194 -0.2 1.7 1.1
H 0.747 -1.394 0.927 -18.3 359.2 -142.4
H 1.535 -0.042 -0.228 0.9 -16.7 5.9
H 1.671 1.077 3.198 1.1 -0.5 -1.1

## C=C(Br)/C=C/C=O

12
positions, forces
C 2.272 0.890 -0.073 -63.9 180.0 -348.4
C 1.259 0.200 0.462 -7.9 20.7 -39.3
Br 1.508 -0.677 2.119 5.3 2.1 -0.4
C -0.040 0.088 -0.175 -9.9 -4.5 1.3
C -1.111 -0.577 0.285 1.8 0.6 -0.9
C -2.352 -0.587 -0.498 4.4 2.4 -0.1
O -3.360 -1.162 -0.158 -2.5 -1.6 1.0
H 3.234 0.963 0.408 8.6 15.3 -19.6
H 2.081 1.541 -1.305 62.2 -213.9 403.5
H -0.117 0.610 -1.124 2.3 -0.4 2.4
H -1.103 -1.117 1.221 -0.3 -0.5 0.6
H -2.314 -0.021 -1.447 0.0 -0.1 -0.1

## COC(=N)Cc1ccc(N)cc1

24
positions, forces
C 2.056 -0.717 3.830 1.7 1.5 -0.1
O 1.796 -1.308 2.558 1.6 -0.7 2.4
C 1.047 -0.565 1.722 -10.2 3.8 -21.7
N 0.607 0.573 2.065 -155.5 130.1 -202.1
C 0.860 -1.297 0.413 0.6 0.7 -1.6
C 0.029 -0.545 -0.584 -0.3 -4.0 3.2
C -1.362 -0.646 -0.579 -2.5 -1.0 -0.6
C -2.142 0.080 -1.468 2.3 -0.4 -0.5
C -1.545 0.939 -2.393 -1.4 -0.9 2.0
N -2.321 1.624 -3.330 1.8 3.6 -2.2
C -0.154 1.045 -2.405 -0.2 0.9 -2.2
C 0.615 0.313 -1.511 3.6 -0.2 -0.2
H 2.585 0.226 3.709 -0.7 -1.1 0.6
H 2.666 -1.437 4.365 -0.4 0.2 0.1
H 1.125 -0.528 4.358 -0.8 0.1 1.0
H 0.014 1.010 1.223 163.8 -130.2 221.5
H 1.854 -1.503 0.012 0.2 -0.3 -0.7
H 0.416 -2.266 0.642 -1.1 -1.2 0.1
H -1.845 -1.304 0.133 1.0 1.1 -0.6
H -3.219 -0.023 -1.453 -1.0 0.0 0.5
H -1.889 2.458 -3.693 -1.7 -2.8 1.3
H -3.265 1.803 -3.033 -0.2 -0.2 -0.1
H 0.326 1.697 -3.123 0.4 0.7 -0.3
H 1.693 0.413 -1.535 -1.2 0.3 0.1

## C=C[C@@H]1N[C@H]1C#N

13
positions, forces
C 0.073 -1.867 1.504 -1.6 3.1 -1.5
C -0.539 -1.066 0.633 -8.8 -4.5 -5.4
C 0.005 0.240 0.225 -506.4 -193.6 -293.8
N -0.976 1.268 -0.146 -3.6 -0.4 -6.1
C -0.119 0.695 -1.193 -9.0 -2.6 1.7
C 0.945 1.498 -1.740 6.6 5.0 -2.0
N 1.796 2.164 -2.156 -5.2 -3.9 2.3
H 1.011 -1.584 1.963 1.2 -1.1 0.6
H -0.350 -2.821 1.780 0.9 0.8 -0.1
H -1.483 -1.347 0.184 0.6 -1.2 1.1
H 0.793 0.528 0.678 523.5 196.0 302.3
H -0.631 2.186 0.110 1.9 2.0 0.8
H -0.633 0.066 -1.905 0.2 0.4 0.0

## C[C@@H](CCc1ccccc1)OO

26
positions, forces
C 1.254 -2.403 2.068 -1.5 0.9 0.1
C 0.311 -1.938 0.976 -9.2 -18.7 16.3
C -0.632 -0.841 1.447 -175.6 -118.5 227.0
C -1.568 -0.301 0.360 -14.5 -9.6 12.8
C -0.928 0.710 -0.556 5.0 0.5 2.8
C -0.677 0.424 -1.897 1.4 -0.8 -1.9
C -0.058 1.357 -2.723 -0.4 -1.9 -1.2
C 0.320 2.596 -2.218 -0.3 1.3 1.8
C 0.070 2.897 -0.882 1.2 -0.4 -1.5
C -0.550 1.961 -0.062 0.3 2.4 -0.6
O 1.023 -1.591 -0.212 -4.1 5.7 3.2
O 1.885 -0.466 0.098 0.2 0.3 -0.8
H 1.899 -3.196 1.695 0.9 0.2 -0.9
H 0.687 -2.783 2.918 0.3 0.8 -1.0
H 1.875 -1.576 2.405 0.3 -0.6 -0.2
H -0.283 -2.782 0.612 0.7 1.4 0.4
H -0.048 -0.025 1.879 -10.5 -5.5 15.6
H -1.347 -1.346 2.422 205.6 142.4 -274.5
H -1.954 -1.133 -0.232 -0.2 0.5 0.7
H -2.427 0.168 0.843 2.1 -0.6 -1.4
H -0.947 -0.547 -2.290 0.0 0.3 0.3
H 0.137 1.111 -3.758 -0.6 0.7 1.3
H 0.807 3.319 -2.857 -0.5 -0.3 0.6
H 0.359 3.858 -0.480 -0.6 -0.4 -0.1
H -0.739 2.202 0.976 -0.6 -0.1 1.0
H 1.413 0.238 -0.370 0.8 0.1 0.1

## CC(C)c1ccc(F)cc1

21
positions, forces
C 0.471 -0.939 2.109 1.8 0.1 -0.4
C -0.638 -0.577 1.123 -2.5 -1.8 -0.1
C -1.543 0.507 1.707 -1.2 -0.9 -1.6
C -0.073 -0.162 -0.216 6.5 8.6 -0.1
C -0.358 -0.891 -1.367 -13.9 -26.6 -23.5
C 0.153 -0.522 -2.608 -86.0 -215.6 -327.7
C 0.962 0.595 -2.678 0.1 -10.6 -45.4
F 1.465 0.964 -3.870 0.9 2.6 5.4
C 1.271 1.350 -1.560 -3.6 -4.5 5.2
C 0.749 0.962 -0.333 -0.7 1.1 3.5
H 0.048 -1.284 3.052 -0.9 0.1 0.5
H 1.112 -1.724 1.711 -0.3 0.2 -0.4
H 1.096 -0.071 2.321 0.2 -0.6 0.0
H -1.245 -1.469 0.953 0.7 0.6 -0.2
H -0.974 1.413 1.916 0.4 1.2 0.3
H -2.343 0.766 1.014 0.3 -0.5 0.7
H -1.991 0.169 2.642 0.6 0.1 -0.5
H -0.992 -1.766 -1.298 1.3 3.0 1.8
H -0.131 -1.253 -3.773 97.4 246.4 385.1
H 1.906 2.218 -1.660 -1.0 -2.5 -1.7
H 0.988 1.548 0.544 0.0 -0.4 -1.0